Bonds broken and formed (calculated, isolated molecules, 298.15 K, bond dissociation enthalpies in kJ/mol, from a machine-learned potential, ±2 kJ/mol)

CCCCC(C)Cl + ammonia (N) -> methylamine (CN) + CCCC(C)Cl; broken C-C in CCCCC(C)Cl 374, N-H in ammonia (N) 449; formed C-N in methylamine (CN) 352, C-H in CCCC(C)Cl 424; ΔH 823 - 776 = 47 kJ/mol

CCCCC(C)F + hydrogen peroxide (OO) -> methanol (CO) + CC(F)CCCO; broken C-C in CCCCC(C)F 374, O-O in hydrogen peroxide (OO) 210; formed C-O in methanol (CO) 384, C-O in CC(F)CCCO 396; ΔH 584 - 780 = -196 kJ/mol

CCCCC(C)N(C)C + chloromethane (CCl) -> CCCCC(C)(C)N(C)C + hydrogen chloride (Cl); broken C-H in CCCCC(C)N(C)C 386, C-Cl in chloromethane (CCl) 350; formed C-C in CCCCC(C)(C)N(C)C 337, H-Cl in hydrogen chloride (Cl) 431; ΔH 736 - 768 = -32 kJ/mol